## Calculated enthalpies of isomers of C9H12N2 (gas phase, 298.15 K, machine-learned potential, ±0.9 kJ/mol)

isomer: ΔH relative to the lowest isomer listed (kJ/mol)
- N[N@@]1C[C@H]1Cc1ccccc1: 5
- N[N@@]1C[C@@H]1Cc1ccccc1: 0